## Isomers, computed (gas phase, 298.15 K)

### C11H22N2O4S (±0.03 eV)

| isomer | relative enthalpy (eV) |
| --- | --- |
| CO[C@H]1C[C@]2(OC)CCC[C@H](S(N)(=O)=O)[C@H]2CN1 | 1.775 |
| CC(=O)NCNC(=O)[C@H](CS(C)(=O)=O)C(C)(C)C | 0.000 |
| CCO[C@]1(C(=O)OC)C[C@@H](C)[C@H](NO)[C@H](SC)N1 | 2.891 |

### C9H17BO3 (±0.01 eV)

| isomer | relative enthalpy (eV) |
| --- | --- |
| OB(O)[C@H]1CCC[C@H]2CCCO[C@@H]21 | 0.000 |
| OB(O)[C@H]1CCC[C@@H]2CCCO[C@H]21 | 0.002 |
| OB(O)[C@H]1CCC[C@@H]2CCCO[C@@H]21 | 0.280 |
| OB(O)[C@H]1CCC[C@H]2CCCO[C@H]21 | 0.202 |

### C4H6BrNO2 (±0.008 eV)

| isomer | relative enthalpy (eV) |
| --- | --- |
| O=C(CBr)/N=C\CO | 0.108 |
| O=C(CBr)/N=C/CO | 0.000 |

### C4H4N2O4S (±0.009 eV)

| isomer | relative enthalpy (eV) |
| --- | --- |
| O=C1NC(=O)[C@H]([N+](=O)[O-])[C@H]1S | 0.000 |
| O=C1NC(=O)[C@@H](S)[C@H]1[N+](=O)[O-] | 0.032 |